## Bond lengths and angles, computed (isolated molecules, atoms numbered as in the SMILES, hydrogens last)

### COP(=O)(OC)c1ccc(C(F)(F)F)cc1

bond     length (Å)
C1-O2    1.434
O2-P3    1.588
P3=O4    1.461
P3-O5    1.573
O5-C6    1.437
P3-C7    1.787
C7:C8    1.397
C8:C9    1.387
C9:C10   1.393
C10-C11  1.501
C11-F12  1.337
C11-F13  1.341
C11-F14  1.336
C10:C15  1.389
C15:C16  1.390
C16:C7   1.393

angle       value (degrees)
C1-O2-P3    117.7
O2-P3-O4    114.3
O2-P3-O5    101.0
O2-P3-C7    106.4
O4-P3-O5    117.7
O4-P3-C7    113.7
O5-P3-C7    102.2
P3-O5-C6    118.1
P3-C7-C8    121.5
P3-C7-C16   118.4
C8-C7-C16   120.0
C7-C8-C9    120.0
C8-C9-C10   119.5
C9-C10-C11  119.3

### COP(=O)(OC)c1ccc(N(C)C)cc1

bond     length (Å)
C1-O2    1.431
O2-P3    1.594
P3=O4    1.463
P3-O5    1.578
O5-C6    1.434
P3-C7    1.770
C7:C8    1.394
C8:C9    1.386
C9:C10   1.407
C10-N11  1.379
N11-C12  1.448
N11-C13  1.448
C10:C14  1.410
C14:C15  1.383
C15:C7   1.397

angle       value (degrees)
C1-O2-P3    117.1
O2-P3-O4    113.9
O2-P3-O5    100.1
O2-P3-C7    106.6
O4-P3-O5    116.8
O4-P3-C7    114.4
O5-P3-C7    103.5
P3-O5-C6    117.8
P3-C7-C8    119.4
P3-C7-C15   122.1
C8-C7-C15   118.4
C7-C8-C9    121.1
C8-C9-C10   120.8
C9-C10-N11  121.2